Vibrations of O=C(OC1CCC1)c1cccc2ccsc12, C13H12O2S, computed (isolated molecules, harmonic)

Frequencies (harmonic, cm-1): 30, 50, 77, 84, 128, 161, 208, 213, 227, 254, 361, 375, 441, 464, 486, 504, 530, 576, 579, 639, 686, 705, 738, 752, 771, 779, 787, 824, 833, 860, 906, 925, 927, 938, 956, 963, 991, 993, 1065, 1092, 1098, 1118, 1131, 1164, 1171, 1198, 1223, 1248, 1252, 1253, 1260, 1277, 1303, 1320, 1353, 1384, 1404, 1429, 1481, 1493, 1498, 1519, 1546, 1610, 1635, 1756, 3073, 3076, 3081, 3096, 3134, 3144, 3154, 3184, 3202, 3216, 3220, 3243
Zero-point energy: 579.2 kJ/mol
Entropy at 298.15 K (vibrations below 60 cm^-1 counted as 60): 485.9 J/(mol K)
Rotational constants (GHz): 1.124, 0.271, 0.224